Bond strengths (computed, isolated molecules, 298.15 K, ±2 kJ/mol)

O=CCC(=O)c1ccc([N+](=O)[O-])cc1:

bond,radicals formed,bond dissociation enthalpy (kJ/mol)
C-H,O=CCC(=O)c1c[c]c([N+](=O)[O-])cc1 + [H] (hydrogen atom),483.9
C-H,O=CCC(=O)c1[c]cc([N+](=O)[O-])cc1 + [H] (hydrogen atom),473.3
C-C,O=[C]CC=O + O=[N+]([O-])c1cc[c]cc1,408.4
C-H,O=C[CH]C(=O)c1ccc([N+](=O)[O-])cc1 + [H] (hydrogen atom),389.9
C-H,O=[C]CC(=O)c1ccc([N+](=O)[O-])cc1 + [H] (hydrogen atom),375.7
C-C,[CH2]C=O + O=[C]c1ccc([N+](=O)[O-])cc1,318.2
C-C,[CH]=O (formyl radical) + [CH2]C(=O)c1ccc([N+](=O)[O-])cc1,317.2
C-N,O=CCC(=O)c1cc[c]cc1 + O=[N+][O-],300.9

O=CCC(=O)c1ccccc1:

bond,radicals formed,bond dissociation enthalpy (kJ/mol)
C-H,O=CCC(=O)c1cc[c]cc1 + [H] (hydrogen atom),472.2
C-H,O=CCC(=O)c1c[c]ccc1 + [H] (hydrogen atom),472.1
C-H,O=CCC(=O)c1[c]cccc1 + [H] (hydrogen atom),469.4
C-C,O=[C]CC=O + [c]1ccccc1 (phenyl radical),413.1
C-H,O=C[CH]C(=O)c1ccccc1 + [H] (hydrogen atom),385.0
C-H,O=[C]CC(=O)c1ccccc1 + [H] (hydrogen atom),375.6
C-C,[CH]=O (formyl radical) + [CH2]C(=O)c1ccccc1,320.2
C-C,[CH2]C=O + O=[C]c1ccccc1,316.3